**Enthalpies of isomers, computed (gas phase, 298.15 K)**

C12H15ClN2O5S (±4 kJ/mol):

isomer	relative enthalpy (kJ/mol)
CS(=O)(=O)CO[C@@H]1CCN(C(=O)Oc2ccc(Cl)nc2)C1	0
O=C(O[C@@H](Cl)[C@@H](S)CO)[C@H]1CC[C@@H](C(=O)c2cnon2)C1	153

C7H13BrO2S (±2 kJ/mol):

isomer	relative enthalpy (kJ/mol)
CS(=O)(=O)[C@@H]1CCC[C@@H](Br)C1	0
CS(=O)(=O)[C@@H]1CCCC[C@@H]1Br	10
CS(=O)(=O)C[C@@H](Br)C1CCC1	108

C16H22N4O (±1.3 kJ/mol):

isomer	relative enthalpy (kJ/mol)
C#CN1CCc2c1ccn2CC(=O)[C@@H]1CNC[C@@H](NC)C1	0
C#CN1CCc2c1ccn2CC(=O)[C@@H]1CNC[C@H](NC)C1	2

C10H12O3 (±1 kJ/mol):

isomer	relative enthalpy (kJ/mol)
Cc1ccc([C@@H](O)[C@@H](O)C=O)cc1	0
Cc1ccc([C@@H](O)[C@H](O)C=O)cc1	2

C7H9NO2 (±0.8 kJ/mol):

isomer	relative enthalpy (kJ/mol)
C#CC[C@@H]1C(=O)N[C@H]1CO	0
C#CC[C@@H]1C(=O)N[C@@H]1CO	2

C11H13N3O7S2 (±1.4 kJ/mol):

isomer	relative enthalpy (kJ/mol)
COC(=O)[C@@H](S[C@]1(C(C)=O)CSCN(C#N)[C@@H]1[N+](=O)[O-])C(=O)O	0
COC(=O)[C@@H](S[C@]1(C(C)=O)CSCN(C#N)[C@H]1[N+](=O)[O-])C(=O)O	5
COC(=O)[C@@H](S[C@@]1(C(C)=O)CSCN(C#N)[C@H]1[N+](=O)[O-])C(=O)O	5
COC(=O)[C@@H](S[C@@]1(C(C)=O)CSCN(C#N)[C@@H]1[N+](=O)[O-])C(=O)O	12

C12H12F3NO3S2 (±1.3 kJ/mol):

isomer	relative enthalpy (kJ/mol)
O=S(=O)(c1ccccc1)[C@@H]1C[C@@]2(OC(F)(F)F)SCN[C@@H]12	0
O=S(=O)(c1ccccc1)[C@@H]1C[C@]2(OC(F)(F)F)SCN[C@H]12	11
O=S(=O)(c1ccccc1)[C@@H]1C[C@]2(OC(F)(F)F)SCN[C@@H]12	90

C7H7NO3 (±0.9 kJ/mol):

isomer	relative enthalpy (kJ/mol)
NC(=O)[C@@H]1O[C@H]1c1ccco1	0
NC(=O)[C@@H]1O[C@@H]1c1ccco1	5